**Conformers of N#C[C@H](Cc1ccc(Cl)cc1)C(N)=O, calculated (gas phase, atoms numbered as in the SMILES, hydrogens last, from a machine-learned potential, ±0.1 kcal/mol)**

conformer	shape	relative energy (kcal/mol)
1	C2-C3-C4-C5 -63°; C3-C4-C5-C6 88°; C2-C3-C12-N13 0°; C3-C12-N13-H22 5°	0.00
2	C2-C3-C4-C5 -65°; C3-C4-C5-C6 -92°; C2-C3-C12-N13 2°; C3-C12-N13-H22 177°	0.01
3	C2-C3-C4-C5 65°; C3-C4-C5-C6 -92°; C2-C3-C12-N13 -1°; C3-C12-N13-H22 -180°	1.10
4	C2-C3-C4-C5 163°; C3-C4-C5-C6 -87°; C2-C3-C12-N13 -77°; C3-C12-N13-H22 12°	2.93